Reaction energies, calculated (gas phase, 298.15 K, machine-learned potential, ±0.03 eV):

reaction: type, ΔH (eV), ΔG (eV)
- C=CC=C(C(=C)C)C(=O)CN + hydrogen bromide (Br) → C=CCC(Br)(C(=C)C)C(=O)CN: addition of hydrogen bromide to the C=C bond, -0.341, 0.178
- C=CC=C(C(=C)C)C(=O)CN + hydrogen ([H][H]) → C=CC=C(C(=C)C)C(O)CN: hydrogenation of the C=O bond, -0.566, -0.130
- C=CC=C(C(=C)C)C(=O)CN + water (O) → C=CC=C(C(=O)CN)C(C)CO: addition of water to the C=C bond, -0.253, 0.277
- C=CC=C(C(=C)C)C(=O)CN + hydrogen ([H][H]) → C=CC=C(C(=O)CN)C(C)C: hydrogenation of the C=C bond, -1.136, -0.741